**Conformers (computed, isolated molecules, atoms numbered as in the SMILES, hydrogens last, from a machine-learned potential, ±0.4 kJ/mol)**

CO[C@@](O)(C=O)CF

conformer	shape	ΔE (kJ/mol)
1	C1-O2-C3-O4 -49°; O2-C3-O4-H12 114°; O2-C3-C5-O6 -117°; O2-C3-C7-F8 -168°; hydrogen bond O4-H···O6 2.04 Å	0.00
2	C1-O2-C3-O4 63°; O2-C3-O4-H12 100°; O2-C3-C5-O6 -120°; O2-C3-C7-F8 -49°; hydrogen bond O4-H···O6 2.06 Å	1.84
3	C1-O2-C3-O4 55°; O2-C3-O4-H12 100°; O2-C3-C5-O6 -115°; O2-C3-C7-F8 -165°; hydrogen bond O4-H···O6 2.05 Å	6.82
4	C1-O2-C3-O4 -57°; O2-C3-O4-H12 -71°; O2-C3-C5-O6 32°; O2-C3-C7-F8 74°	11.49
5	C1-O2-C3-O4 169°; O2-C3-O4-H12 -61°; O2-C3-C5-O6 100°; O2-C3-C7-F8 59°	14.84

CO[C@@](O)(C=O)C[Si](C)(C)C

conformer	shape	ΔE (kJ/mol)
1	C1-O2-C3-O4 -51°; O2-C3-O4-H15 112°; O2-C3-C5-O6 -121°; O2-C3-C7-Si8 65°; C3-C7-Si8-C9 62°; hydrogen bond O4-H···O6 2.04 Å	0.00
2	C1-O2-C3-O4 -48°; O2-C3-O4-H15 105°; O2-C3-C5-O6 -115°; O2-C3-C7-Si8 -174°; C3-C7-Si8-C9 -55°; hydrogen bond O4-H···O6 2.06 Å	4.38
3	C1-O2-C3-O4 -51°; O2-C3-O4-H15 114°; O2-C3-C5-O6 -122°; O2-C3-C7-Si8 -59°; C3-C7-Si8-C9 -82°; hydrogen bond O4-H···O6 2.04 Å	9.22
4	C1-O2-C3-O4 62°; O2-C3-O4-H15 93°; O2-C3-C5-O6 -116°; O2-C3-C7-Si8 112°; C3-C7-Si8-C9 -171°; hydrogen bond O4-H···O6 2.07 Å	10.51
5	C1-O2-C3-O4 172°; O2-C3-O4-H15 33°; O2-C3-C5-O6 103°; O2-C3-C7-Si8 163°; C3-C7-Si8-C9 43°	13.68

COC(O)(CB(O)O)OC

conformer	shape	ΔE (kJ/mol)
1	C1-O2-C3-O4 -56°; O2-C3-O4-H14 108°; O2-C3-C5-B6 62°; C3-C5-B6-O7 146°; C5-B6-O7-H17 178°; hydrogen bond O8-H···O2 1.98 Å	0.00
2	C1-O2-C3-O4 -69°; O2-C3-O4-H14 -39°; O2-C3-C5-B6 57°; C3-C5-B6-O7 35°; C5-B6-O7-H17 -3°; hydrogen bond O7-H···O9 1.96 Å	5.78
3	C1-O2-C3-O4 176°; O2-C3-O4-H14 63°; O2-C3-C5-B6 -55°; C3-C5-B6-O7 144°; C5-B6-O7-H17 -1°; hydrogen bond O4-H···O8 2.02 Å	13.12

CO[C@@](O)(CBr)C(F)(F)F

conformer	shape	ΔE (kJ/mol)
1	C1-O2-C3-O4 49°; O2-C3-O4-H14 75°; O2-C3-C5-Br6 -70°; O2-C3-C7-F8 -52°	0.00
2	C1-O2-C3-O4 -65°; O2-C3-O4-H14 -60°; O2-C3-C5-Br6 49°; O2-C3-C7-F8 69°	4.94
3	C1-O2-C3-O4 -164°; O2-C3-O4-H14 58°; O2-C3-C5-Br6 -62°; O2-C3-C7-F8 52°	11.09
4	C1-O2-C3-O4 48°; O2-C3-O4-H14 152°; O2-C3-C5-Br6 -163°; O2-C3-C7-F8 -176°	11.11
5	C1-O2-C3-O4 -64°; O2-C3-O4-H14 -54°; O2-C3-C5-Br6 -85°; O2-C3-C7-F8 179°	11.64

CO[C@@](O)(CBr)C(F)F

conformer	shape	ΔE (kJ/mol)
1	C1-O2-C3-O4 -63°; O2-C3-O4-H13 -67°; O2-C3-C5-Br6 53°; O2-C3-C7-F8 72°	0.00
2	C1-O2-C3-O4 55°; O2-C3-O4-H13 73°; O2-C3-C5-Br6 -70°; O2-C3-C7-F8 -51°	3.84
3	C1-O2-C3-O4 -63°; O2-C3-O4-H13 105°; O2-C3-C5-Br6 -91°; O2-C3-C7-F8 -64°	11.02
4	C1-O2-C3-O4 59°; O2-C3-O4-H13 -88°; O2-C3-C5-Br6 179°; O2-C3-C7-F8 78°	13.86
5	C1-O2-C3-O4 -63°; O2-C3-O4-H13 -62°; O2-C3-C5-Br6 49°; O2-C3-C7-F8 68°	15.21